Calculated geometry and vibrations (isolated molecules, Å, at the energy minimum)

N#Cc1nc(O)co1, C4H2N2O2

Frequencies (harmonic, cm-1): 140, 157, 311, 340, 398, 462, 556, 573, 657, 720, 732, 736, 988, 1028, 1134, 1186, 1267, 1357, 1409, 1561, 1687, 2298, 3323, 3829
Zero-point energy: 1.665 eV
Entropy at 298.15 K (vibrations below 60 cm^-1 counted as 60): 334.9 J/(mol K)
Rotational constants (GHz): 6.982, 1.390, 1.160

10
C4H2N2O2
C -0.8238 -1.0150 -0.4118
C -1.0642 0.2627 -0.0224
C 2.4169 0.0885 0.2714
N 0.1145 0.8854 0.2989
O 0.5310 -1.2077 -0.3371
H -2.0755 1.7825 0.3735
N 3.5610 0.1837 0.4147
H -1.4258 -1.8376 -0.7398
O -2.2442 0.8893 0.0602
C 1.0100 -0.0318 0.0923

NC(=O)c1coc(C(N)=O)n1, C5H5N3O3

Frequencies (harmonic, cm-1): 51, 72, 120, 133, 198, 228, 241, 263, 333, 430, 457, 561, 579, 585, 631, 661, 676, 691, 774, 799, 848, 973, 999, 1098, 1099, 1153, 1188, 1252, 1320, 1390, 1432, 1579, 1602, 1620, 1644, 1767, 1789, 3313, 3607, 3609, 3750, 3752
Zero-point energy: 3.054 eV
Entropy at 298.15 K (vibrations below 60 cm^-1 counted as 60): 419.1 J/(mol K)
Rotational constants (GHz): 2.936, 0.644, 0.528

16
C5H5N3O3
N -0.1879 0.0354 -0.2345
H -2.4882 0.4614 -0.8443
H 2.0910 -0.4301 2.0921
N -2.9424 0.4930 0.0491
C -2.2292 0.3185 1.1832
C 1.2650 -0.2690 1.4270
O -2.6778 0.3413 2.3078
O 0.0362 -0.0894 1.9716
C 2.2217 -0.3327 -0.9253
C 1.1437 -0.1957 0.0799
O 3.3745 -0.5392 -0.5964
H 2.4703 -0.2925 -2.9434
H 0.8300 -0.0475 -2.4023
N 1.8000 -0.2046 -2.2032
C -0.7799 0.0869 0.9166
H -3.9271 0.6644 0.1222

NC(=O)c1coc(C2CC2)n1, C7H8N2O2

Frequencies (harmonic, cm-1): 27, 77, 112, 119, 215, 217, 251, 376, 410, 423, 497, 585, 639, 659, 704, 745, 772, 799, 824, 834, 916, 920, 970, 996, 1065, 1093, 1099, 1117, 1128, 1137, 1179, 1213, 1223, 1236, 1315, 1401, 1448, 1468, 1514, 1603, 1630, 1653, 1763, 3153, 3156, 3209, 3245, 3258, 3314, 3603, 3749
Zero-point energy: 4.033 eV
Entropy at 298.15 K (vibrations below 60 cm^-1 counted as 60): 413.7 J/(mol K)
Rotational constants (GHz): 2.637, 0.662, 0.552

19
C7H8N2O2
C 0.8214 0.1186 -2.8134
C -0.5095 0.5746 0.4407
H 0.3632 0.0007 3.7115
O 0.7637 0.7573 -3.8486
C 0.1436 0.5663 -1.5782
H -0.8969 2.4857 -2.0497
H -0.8400 -1.8585 1.5384
H 1.9977 -1.4127 -3.4551
N 0.1952 -0.1373 -0.3770
H 1.1879 -0.5690 2.1796
N 1.4912 -1.0479 -2.6712
C -0.8011 0.3246 1.8512
C 0.2672 -0.3344 2.6908
O -1.0299 1.6982 -0.1132
H -1.6942 -1.3054 3.0600
H -1.4235 1.0729 2.3157
C -0.6016 1.6784 -1.4087
C -0.9495 -1.1074 2.3053
H 1.5149 -1.5046 -1.7782

NC(=O)c1coc(CO)n1, C5H6N2O3

Frequencies (harmonic, cm-1): 44, 72, 126, 142, 190, 234, 260, 289, 384, 469, 504, 577, 629, 665, 684, 760, 771, 832, 991, 999, 1046, 1098, 1109, 1136, 1189, 1253, 1262, 1313, 1357, 1403, 1479, 1522, 1607, 1634, 1654, 1766, 3032, 3070, 3317, 3608, 3750, 3788
Zero-point energy: 3.224 eV
Entropy at 298.15 K (vibrations below 60 cm^-1 counted as 60): 407.2 J/(mol K)
Rotational constants (GHz): 2.983, 0.834, 0.654

16
C5H6N2O3
C 1.5624 -1.8961 0.8824
C 0.4170 -1.1207 0.3316
O -0.7080 -1.7782 -0.0179
H 0.3810 2.5208 -0.1823
H -0.7933 3.6491 -0.8067
H 2.3911 -0.1587 0.9218
H -2.5141 -1.0982 -0.8331
O -2.5137 1.8573 -1.2580
H 1.8866 -2.6248 0.1350
C -1.5412 -0.8043 -0.4915
C -1.3971 1.7082 -0.7977
O 2.6207 -1.0410 1.2306
H 1.2316 -2.4498 1.7629
N -0.5118 2.7101 -0.5974
N 0.3793 0.1518 0.1280
C -0.8905 0.3744 -0.4079

NC(=O)c1coc(Cl)n1, C4H3ClN2O2

Frequencies (harmonic, cm-1): 76, 137, 144, 258, 298, 325, 368, 481, 579, 588, 636, 678, 700, 770, 827, 962, 990, 1100, 1131, 1168, 1240, 1319, 1402, 1562, 1609, 1652, 1768, 3317, 3602, 3746
Zero-point energy: 2.073 eV
Entropy at 298.15 K (vibrations below 60 cm^-1 counted as 60): 372.2 J/(mol K)
Rotational constants (GHz): 4.079, 0.772, 0.649

12
C4H3ClN2O2
O 2.1385 -0.8607 -0.1984
C 1.2328 -1.5597 0.5135
N 0.0609 -1.0385 0.5914
Cl 1.7637 -3.0070 1.1978
H -2.8789 1.3229 0.1775
C 1.4443 0.2397 -0.6201
O -0.7796 2.1169 -0.9878
N -2.0819 0.7193 0.2493
H -2.1232 -0.1297 0.7823
C -0.9278 1.0960 -0.3428
C 0.1848 0.1399 -0.1455
H 1.9666 0.9609 -1.2172

NC(=O)c1coc(F)n1, C4H3FN2O2

Frequencies (harmonic, cm-1): 81, 155, 165, 267, 345, 381, 427, 554, 579, 639, 660, 716, 753, 767, 818, 985, 1014, 1100, 1130, 1187, 1288, 1408, 1418, 1609, 1655, 1688, 1767, 3322, 3603, 3746
Zero-point energy: 2.122 eV
Entropy at 298.15 K (vibrations below 60 cm^-1 counted as 60): 360.2 J/(mol K)
Rotational constants (GHz): 4.431, 1.080, 0.868

12
C4H3FN2O2
O 0.0447 -1.8069 1.4781
F -2.1453 -2.1515 1.3503
O 1.9133 1.3079 -0.7220
H 1.9608 -1.0002 1.1741
N -0.2267 1.6785 -1.4028
N -1.1411 -0.4480 0.1622
C 0.2131 -0.0883 0.1179
C -1.1309 -1.4400 0.9658
H 0.0435 2.4418 -1.9940
C 0.9248 -0.9115 0.9141
C 0.7289 1.0296 -0.7031
H -1.1850 1.3885 -1.3406